Bonds broken and formed (calculated, gas phase, 298.15 K, bond dissociation enthalpies in kcal/mol, ±0.5 kcal/mol)

CSC1CCCC1 + OO → O + CSC1CCC(O)C1: ΔH -65.6 kcal/mol
  broken: H-C in CSC1CCCC1 96.4, O-O in OO 50.1
  formed: H-O in O 118.6, C-O in CSC1CCC(O)C1 93.5